**Calculated heats of reaction (isolated molecules, 298.15 K, machine-learned potential, ±0.5 kcal/mol)**

| reaction | reaction enthalpy (kcal/mol) |
| --- | --- |
| [N-]=[N+]=NC=C[N+](=O)[O-] + 3 hydrogen ([H][H]) ⇌ [N-]=[N+]=NC=CN + 2 water (O) | -111.7 |
| [N-]=[N+]=NC=C[N+](=O)[O-] + hydrogen ([H][H]) ⇌ [N-]=[N+]=NCC[N+](=O)[O-] | -27.7 |
| [N-]=[N+]=NC=C[N+](=O)[O-] + hydrogen ([H][H]) ⇌ NC=C[N+](=O)[O-] + nitrogen (N#N) | -87.8 |
| [N-]=[N+]=NC=C[N+](=O)[O-] + hydrogen bromide (Br) ⇌ [N-]=[N+]=NC(Br)C[N+](=O)[O-] | -14.1 |